**Conformers (calculated, isolated molecules, atoms numbered as in the SMILES, hydrogens last, machine-learned potential, ±0.4 kJ/mol)**

**C#CC[C@H]1CC[C@H](F)C1**

{"conformer": "1", "shape": "C2-C3-C4-C5 -60°", "energy_above_the_lowest_kj_per_mol": 0.0}
{"conformer": "2", "shape": "C2-C3-C4-C5 61°", "energy_above_the_lowest_kj_per_mol": 2.1}
{"conformer": "3", "shape": "C2-C3-C4-C5 -180°", "energy_above_the_lowest_kj_per_mol": 2.4}
{"conformer": "4", "shape": "C2-C3-C4-C5 -63°", "energy_above_the_lowest_kj_per_mol": 5.8}

**C#CC[C@H]1CC[C@H](N(C)C)C1**

{"conformer": "1", "shape": "C2-C3-C4-C5 -63°; C6-C7-N8-C9 180°", "energy_above_the_lowest_kj_per_mol": 0.0}
{"conformer": "2", "shape": "C2-C3-C4-C5 62°; C6-C7-N8-C9 177°", "energy_above_the_lowest_kj_per_mol": 1.3}
{"conformer": "3", "shape": "C2-C3-C4-C5 177°; C6-C7-N8-C9 -179°", "energy_above_the_lowest_kj_per_mol": 1.8}
{"conformer": "4", "shape": "C2-C3-C4-C5 -56°; C6-C7-N8-C9 178°", "energy_above_the_lowest_kj_per_mol": 4.9}
{"conformer": "5", "shape": "C2-C3-C4-C5 -180°; C6-C7-N8-C9 71°", "energy_above_the_lowest_kj_per_mol": 6.5}

**C#CC[C@H]1CC[C@@H](N(C)C)C1**

{"conformer": "1", "shape": "C2-C3-C4-C5 179°; C6-C7-N8-C9 -64°", "energy_above_the_lowest_kj_per_mol": 0.0}
{"conformer": "2", "shape": "C2-C3-C4-C5 63°; C6-C7-N8-C9 -64°", "energy_above_the_lowest_kj_per_mol": 0.3}
{"conformer": "3", "shape": "C2-C3-C4-C5 -59°; C6-C7-N8-C9 177°", "energy_above_the_lowest_kj_per_mol": 1.0}
{"conformer": "4", "shape": "C2-C3-C4-C5 -58°; C6-C7-N8-C9 51°", "energy_above_the_lowest_kj_per_mol": 7.6}
{"conformer": "5", "shape": "C2-C3-C4-C5 -59°; C6-C7-N8-C9 -166°", "energy_above_the_lowest_kj_per_mol": 8.1}

**C#CC[C@H]1CC[C@H](NC(C)=O)C1**

{"conformer": "1", "shape": "C2-C3-C4-C5 -57°; C6-C7-N8-C9 172°; C7-N8-C9-C10 -177°", "energy_above_the_lowest_kj_per_mol": 0.0}
{"conformer": "2", "shape": "C2-C3-C4-C5 -59°; C6-C7-N8-C9 -65°; C7-N8-C9-C10 180°", "energy_above_the_lowest_kj_per_mol": 0.3}
{"conformer": "3", "shape": "C2-C3-C4-C5 63°; C6-C7-N8-C9 167°; C7-N8-C9-C10 -180°", "energy_above_the_lowest_kj_per_mol": 1.2}
{"conformer": "4", "shape": "C2-C3-C4-C5 61°; C6-C7-N8-C9 171°; C7-N8-C9-C10 -179°", "energy_above_the_lowest_kj_per_mol": 2.0}
{"conformer": "5", "shape": "C2-C3-C4-C5 -58°; C6-C7-N8-C9 166°; C7-N8-C9-C10 -180°", "energy_above_the_lowest_kj_per_mol": 2.2}

**C#CC[C@H]1CC[C@@H](NC(C)=O)C1**

{"conformer": "1", "shape": "C2-C3-C4-C5 -63°; C6-C7-N8-C9 -79°; C7-N8-C9-C10 177°", "energy_above_the_lowest_kj_per_mol": 0.0}
{"conformer": "2", "shape": "C2-C3-C4-C5 -59°; C6-C7-N8-C9 -161°; C7-N8-C9-C10 -176°", "energy_above_the_lowest_kj_per_mol": 7.0}
{"conformer": "3", "shape": "C2-C3-C4-C5 -61°; C6-C7-N8-C9 -77°; C7-N8-C9-C10 178°", "energy_above_the_lowest_kj_per_mol": 8.9}
{"conformer": "4", "shape": "C2-C3-C4-C5 -180°; C6-C7-N8-C9 57°; C7-N8-C9-C10 177°", "energy_above_the_lowest_kj_per_mol": 9.0}
{"conformer": "5", "shape": "C2-C3-C4-C5 179°; C6-C7-N8-C9 -159°; C7-N8-C9-C10 -176°", "energy_above_the_lowest_kj_per_mol": 10.0}

**C#CC[C@H]1CC[C@H](S(C)(=O)=O)C1**

{"conformer": "1", "shape": "C2-C3-C4-C5 -58°; C6-C7-S8-C9 61°", "energy_above_the_lowest_kj_per_mol": 0.0}
{"conformer": "2", "shape": "C2-C3-C4-C5 -59°; C6-C7-S8-C9 173°", "energy_above_the_lowest_kj_per_mol": 0.4}
{"conformer": "3", "shape": "C2-C3-C4-C5 63°; C6-C7-S8-C9 62°", "energy_above_the_lowest_kj_per_mol": 1.9}
{"conformer": "4", "shape": "C2-C3-C4-C5 -178°; C6-C7-S8-C9 174°", "energy_above_the_lowest_kj_per_mol": 2.5}
{"conformer": "5", "shape": "C2-C3-C4-C5 63°; C6-C7-S8-C9 174°", "energy_above_the_lowest_kj_per_mol": 3.3}